# Conformers, computed (isolated molecules, atoms numbered as in the SMILES, hydrogens last, from a machine-learned potential, ±0.1 kcal/mol)

## C=C[C@@H](Oc1ccccc1)S/C=C\CF

| conformer | shape | relative energy (kcal/mol) |
| --- | --- | --- |
| 1 | C1-C2-C3-O4 0°; C2-C3-O4-C5 -161°; C3-O4-C5-C6 177°; C2-C3-S11-C12 -58°; C3-S11-C12-C13 154° | 0.00 |
| 2 | C1-C2-C3-O4 0°; C2-C3-O4-C5 -164°; C3-O4-C5-C6 3°; C2-C3-S11-C12 -58°; C3-S11-C12-C13 158° | 0.00 |
| 3 | C1-C2-C3-O4 125°; C2-C3-O4-C5 -164°; C3-O4-C5-C6 2°; C2-C3-S11-C12 -65°; C3-S11-C12-C13 150° | 0.96 |
| 4 | C1-C2-C3-O4 -3°; C2-C3-O4-C5 -89°; C3-O4-C5-C6 16°; C2-C3-S11-C12 -58°; C3-S11-C12-C13 155° | 1.07 |
| 5 | C1-C2-C3-O4 140°; C2-C3-O4-C5 -84°; C3-O4-C5-C6 -171°; C2-C3-S11-C12 180°; C3-S11-C12-C13 -151° | 1.82 |

## C=C[C@@H](Oc1ccccc1)S/C=C\OC(C)=O

| conformer | shape | relative energy (kcal/mol) |
| --- | --- | --- |
| 1 | C1-C2-C3-O4 -2°; C2-C3-O4-C5 -163°; C3-O4-C5-C6 1°; C2-C3-S11-C12 -60°; C3-S11-C12-C13 179° | 0.00 |
| 2 | C1-C2-C3-O4 0°; C2-C3-O4-C5 -163°; C3-O4-C5-C6 1°; C2-C3-S11-C12 -61°; C3-S11-C12-C13 171° | 0.05 |
| 3 | C1-C2-C3-O4 -7°; C2-C3-O4-C5 -87°; C3-O4-C5-C6 15°; C2-C3-S11-C12 169°; C3-S11-C12-C13 -162° | 1.07 |
| 4 | C1-C2-C3-O4 123°; C2-C3-O4-C5 -165°; C3-O4-C5-C6 -177°; C2-C3-S11-C12 -66°; C3-S11-C12-C13 157° | 1.24 |
| 5 | C1-C2-C3-O4 124°; C2-C3-O4-C5 -165°; C3-O4-C5-C6 3°; C2-C3-S11-C12 -67°; C3-S11-C12-C13 158° | 1.24 |

## C=C[C@@H](S)S/C=C/B(O)O

| conformer | shape | relative energy (kcal/mol) |
| --- | --- | --- |
| 1 | C1-C2-C3-S4 123°; C2-C3-S4-H15 174°; C2-C3-S5-C6 67°; C3-S5-C6-C7 172°; C6-C7-B8-O9 1° | 0.00 |
| 2 | C1-C2-C3-S4 123°; C2-C3-S4-H15 -44°; C2-C3-S5-C6 71°; C3-S5-C6-C7 172°; C6-C7-B8-O9 180° | 3.44 |
| 3 | C1-C2-C3-S4 119°; C2-C3-S4-H15 66°; C2-C3-S5-C6 -179°; C3-S5-C6-C7 -164°; C6-C7-B8-O9 12° | 3.60 |